## Computed conformers of CC(=O)c1cccc(/N=C(/C=N/O)c2cccnc2)c1Br (isolated molecules, atoms numbered as in the SMILES, hydrogens last, ±0.004 eV)

conformer	shape	relative energy (eV)
1	C1-C2-C4-C5 -133°; C7-C8-N9-C10 -69°; N9-C10-C11-N12 176°; C11-N12-O13-H29 179°; N9-C10-C14-C15 -53°	0.000
2	C1-C2-C4-C5 -132°; C7-C8-N9-C10 72°; N9-C10-C11-N12 -177°; C11-N12-O13-H29 -178°; N9-C10-C14-C15 -125°	0.023
3	C1-C2-C4-C5 129°; C7-C8-N9-C10 -112°; N9-C10-C11-N12 -177°; C11-N12-O13-H29 -179°; N9-C10-C14-C15 -125°	0.031